Conformers (computed, isolated molecules, atoms numbered as in the SMILES, hydrogens last, machine-learned potential, ±0.004 eV)

N#CC/C=C\c1ccc([N+](=O)[O-])cc1:

conformer	shape	relative energy (eV)
1	C2-C3-C4-C5 -102°; C4-C5-C6-C7 -138°; C8-C9-N10-O11 0°	0.000
2	C2-C3-C4-C5 139°; C4-C5-C6-C7 -139°; C8-C9-N10-O11 -1°	0.029

N#CC/C=C/c1ccco1:

conformer	shape	relative energy (eV)
1	C2-C3-C4-C5 0°; C4-C5-C6-C7 -180°	0.000
2	C2-C3-C4-C5 -122°; C4-C5-C6-C7 -179°	0.047
3	C2-C3-C4-C5 0°; C4-C5-C6-C7 0°	0.081
4	C2-C3-C4-C5 -122°; C4-C5-C6-C7 -3°	0.104

N#CC/C=C\c1cccs1:

conformer	shape	relative energy (eV)
1	C2-C3-C4-C5 -96°; C4-C5-C6-C7 36°	0.000
2	C2-C3-C4-C5 -147°; C4-C5-C6-C7 -31°	0.024

N#Cc1ccc(/C=C/CC(=O)O)cc1:

conformer	shape	relative energy (eV)
1	C5-C6-C7-C8 163°; C7-C8-C9-C10 -132°; C8-C9-C10-O11 -9°; C9-C10-O12-H21 179°	0.000
2	C5-C6-C7-C8 13°; C7-C8-C9-C10 -116°; C8-C9-C10-O11 127°; C9-C10-O12-H21 -180°	0.023
3	C5-C6-C7-C8 12°; C7-C8-C9-C10 2°; C8-C9-C10-O11 19°; C9-C10-O12-H21 -177°	0.075
4	C5-C6-C7-C8 -12°; C7-C8-C9-C10 -107°; C8-C9-C10-O11 -148°; C9-C10-O12-H21 -4°	0.192

N#Cc1ccc(/C=C/Cc2ccccc2)cc1:

conformer	shape	relative energy (eV)
1	C5-C6-C7-C8 -13°; C7-C8-C9-C10 0°; C8-C9-C10-C11 -88°	0.000
2	C5-C6-C7-C8 168°; C7-C8-C9-C10 -120°; C8-C9-C10-C11 -124°	0.010
3	C5-C6-C7-C8 11°; C7-C8-C9-C10 119°; C8-C9-C10-C11 -67°	0.010
4	C5-C6-C7-C8 -13°; C7-C8-C9-C10 117°; C8-C9-C10-C11 117°	0.013

N#Cc1ccc(/C=C\Cc2ccccc2)cc1:

conformer	shape	relative energy (eV)
1	C5-C6-C7-C8 37°; C7-C8-C9-C10 -105°; C8-C9-C10-C11 24°	0.000
2	C5-C6-C7-C8 -147°; C7-C8-C9-C10 -103°; C8-C9-C10-C11 -161°	0.001
3	C5-C6-C7-C8 140°; C7-C8-C9-C10 -131°; C8-C9-C10-C11 -107°	0.024
4	C5-C6-C7-C8 137°; C7-C8-C9-C10 -128°; C8-C9-C10-C11 65°	0.025